Bond strengths of BrCC=CCc1ccccc1, computed (gas phase, 298.15 K, machine-learned potential, ±0.5 kcal/mol):

bond: radicals formed, bond dissociation enthalpy (kcal/mol)
C-Br: bromine atom ([Br]) + [CH2]C=CCc1ccccc1, 56.9
C-H: BrCC=C[CH]c1ccccc1 + hydrogen atom ([H]), 80.9
C-H: Br[CH]C=CCc1ccccc1 + hydrogen atom ([H]), 85.7
C-C: [CH2]C=CCBr + phenyl radical ([c]1ccccc1), 87.5
C-C: [CH]=CCBr + benzyl radical ([CH2]c1ccccc1), 90.1
C-C: [CH2]Br + [CH]=CCc1ccccc1, 101.8
C-H: BrC[C]=CCc1ccccc1 + hydrogen atom ([H]), 108.0
C-H: BrCC=[C]Cc1ccccc1 + hydrogen atom ([H]), 108.7
C-H: BrCC=CCc1c[c]ccc1 + hydrogen atom ([H]), 112.5
C-H: BrCC=CCc1[c]cccc1 + hydrogen atom ([H]), 112.6
C-H: BrCC=CCc1cc[c]cc1 + hydrogen atom ([H]), 112.9